Geometry, calculated (isolated molecules, Å, at the energy minimum)

**C=C(n1c(/C=N/O)cc2nc(OCNO)ccc21)[N+](=O)[O-], C11H11N5O5**

32
C=C(n1c(/C=N/O)cc2nc(OCNO)ccc21)[N+](=O)[O-]
C -2.266 1.042 2.752
C -1.002 1.193 2.383
N -0.308 0.352 1.519
C 0.871 -0.344 1.767
C 1.520 -0.399 3.054
N 1.041 0.236 4.056
O 1.825 0.036 5.187
C 1.274 -0.980 0.619
C 0.327 -0.662 -0.395
N 0.299 -1.044 -1.691
C -0.706 -0.577 -2.399
O -0.827 -0.914 -3.699
C 0.159 -1.810 -4.229
N 1.467 -1.264 -4.390
O 1.382 -0.106 -5.230
C -1.714 0.287 -1.905
C -1.688 0.673 -0.584
C -0.639 0.171 0.184
N -0.277 2.427 2.786
O -0.751 3.080 3.699
O 0.730 2.701 2.159
H -2.804 0.156 2.452
H -2.749 1.798 3.350
H 2.425 -0.992 3.141
H 1.390 0.583 5.846
H 2.143 -1.608 0.523
H -0.235 -2.090 -5.199
H 0.254 -2.674 -3.573
H 1.780 -0.914 -3.492
H 2.001 -0.313 -5.933
H -2.483 0.623 -2.583
H -2.441 1.332 -0.175

Rotational constants (GHz): 0.691, 0.155, 0.142

**C=C(/C=C/[C@H]1CO1)[N+](=O)[O-], C6H7NO3**

17
C=C(/C=C/[C@H]1CO1)[N+](=O)[O-]
C -1.257 -1.852 1.201
C -0.033 -1.619 0.732
C 0.550 -0.327 0.376
C -0.169 0.665 -0.158
C 0.402 1.981 -0.477
C -0.154 2.792 -1.564
O -0.451 3.103 -0.205
N 0.864 -2.786 0.560
O 1.997 -2.552 0.162
O 0.431 -3.896 0.821
H -1.582 -2.858 1.409
H -1.925 -1.023 1.383
H 1.608 -0.199 0.557
H -1.221 0.531 -0.386
H 1.439 2.134 -0.203
H -0.985 2.402 -2.137
H 0.485 3.504 -2.070

Rotational constants (GHz): 3.944, 0.552, 0.503

**C=C(/C=C\[C@H]1CO1)[N+](=O)[O-], C6H7NO3**

17
C=C(/C=C\[C@H]1CO1)[N+](=O)[O-]
C 0.142 -1.873 0.173
C 0.301 -1.144 -0.930
C 0.741 0.246 -1.033
C 0.363 1.222 -0.197
C -0.625 1.115 0.890
C -0.379 1.759 2.187
O -1.260 2.350 1.239
N 0.044 -1.816 -2.228
O 0.208 -1.142 -3.234
O -0.310 -2.984 -2.219
H -0.194 -2.896 0.110
H 0.370 -1.442 1.135
H 1.416 0.477 -1.843
H 0.780 2.212 -0.330
H -1.297 0.266 0.868
H 0.552 2.291 2.338
H -0.854 1.359 3.073

Rotational constants (GHz): 3.499, 0.644, 0.588

**NCn1cncc1/N=C/c1ccccc1, C11H12N4**

27
NCn1cncc1/N=C/c1ccccc1
N -0.888 2.878 1.559
C -1.733 2.686 0.414
N -2.491 1.437 0.403
C -3.818 1.268 0.615
N -4.173 -0.001 0.602
C -3.016 -0.693 0.369
C -1.954 0.179 0.238
N -0.589 0.075 0.033
C -0.094 -1.052 -0.320
C 1.341 -1.240 -0.526
C 2.250 -0.190 -0.363
C 3.603 -0.405 -0.567
C 4.067 -1.668 -0.934
C 3.170 -2.715 -1.099
C 1.811 -2.501 -0.897
H -1.427 2.853 2.414
H -0.204 2.134 1.602
H -1.117 2.707 -0.481
H -2.464 3.490 0.354
H -4.483 2.103 0.765
H -3.005 -1.768 0.326
H -0.724 -1.929 -0.490
H 1.879 0.785 -0.080
H 4.303 0.409 -0.440
H 5.124 -1.831 -1.090
H 3.525 -3.695 -1.384
H 1.108 -3.314 -1.025

Rotational constants (GHz): 1.431, 0.291, 0.246

**NCn1cncc1/N=C\c1ccccc1, C11H12N4**

27
NCn1cncc1/N=C\c1ccccc1
N -1.395 0.029 3.946
C -2.156 0.468 2.810
N -1.394 1.189 1.793
C -1.411 2.518 1.536
N -0.529 2.866 0.622
C 0.088 1.700 0.258
C -0.435 0.635 0.966
N -0.146 -0.709 1.152
C 0.454 -1.445 0.292
C 0.863 -1.165 -1.100
C 2.070 -1.702 -1.551
C 2.486 -1.508 -2.863
C 1.677 -0.804 -3.747
C 0.453 -0.297 -3.315
C 0.049 -0.472 -2.000
H -0.666 -0.599 3.631
H -0.952 0.812 4.407
H -2.606 -0.400 2.337
H -2.950 1.139 3.133
H -2.096 3.186 2.032
H 0.875 1.684 -0.475
H 0.699 -2.446 0.641
H 2.688 -2.268 -0.866
H 3.429 -1.915 -3.196
H 1.991 -0.658 -4.771
H -0.186 0.234 -4.006
H -0.898 -0.071 -1.668

Rotational constants (GHz): 1.409, 0.340, 0.294

**COC(=O)[C@]1(NN)CCC[C@H](N)C1, C8H17N3O2**

30
COC(=O)[C@]1(NN)CCC[C@H](N)C1
C -1.022 -1.514 3.473
O -0.461 -1.383 2.162
C -0.275 -0.105 1.766
O -0.546 0.837 2.463
C 0.238 -0.026 0.328
N 1.030 -1.192 -0.051
N 2.103 -1.399 0.868
C 1.054 1.253 0.150
C 1.397 1.499 -1.313
C 0.143 1.549 -2.179
C -0.663 0.267 -2.049
N -1.843 0.344 -2.907
C -1.003 0.009 -0.579
H -1.988 -1.019 3.521
H -1.127 -2.580 3.641
H -0.359 -1.071 4.212
H 0.419 -2.001 -0.061
H 2.858 -1.840 0.363
H 1.813 -2.015 1.619
H 0.468 2.083 0.546
H 1.957 1.173 0.753
H 2.049 0.701 -1.671
H 1.951 2.434 -1.401
H -0.487 2.390 -1.866
H 0.392 1.706 -3.228
H -0.051 -0.559 -2.415
H -2.449 1.093 -2.591
H -2.384 -0.510 -2.844
H -1.553 -0.933 -0.483
H -1.662 0.807 -0.226

Rotational constants (GHz): 1.255, 0.541, 0.492